Calculated enthalpies of homolysis of C=CCCC(=O)OC(C=C)CC(C)=O (gas phase, 298.15 K, from a machine-learned potential, ±2 kJ/mol)

bond: radicals formed, enthalpy of homolysis (kJ/mol)
C-H: [CH]=CC(CC(C)=O)OC(=O)CCC=C + [H], 469
C-H: [CH]=CCCC(=O)OC(C=C)CC(C)=O + [H], 465
C-H: C=[C]C(CC(C)=O)OC(=O)CCC=C + [H], 457
C-H: C=[C]CCC(=O)OC(C=C)CC(C)=O + [H], 450
C-C: [CH]=C + [CH2]CC(=O)OC(C=C)CC(C)=O, 421
C-O: C=CCC[C]=O + C=CC([O])CC(C)=O, 418
C-C: C=CCCC(=O)O[CH]CC(C)=O + [CH]=C, 418
C-H: [CH2]C(=O)CC(C=C)OC(=O)CCC=C + [H], 402
C-H: C=CC[CH]C(=O)OC(C=C)CC(C)=O + [H], 394
C-H: C=CCCC(=O)OC([CH]C(C)=O)C=C + [H], 391
C-C: [CH2]CC=C + C=CC(CC(C)=O)O[C]=O, 390
C-H: C=CCCC(=O)O[C](C=C)CC(C)=O + [H], 361
C-H: C=C[CH]CC(=O)OC(C=C)CC(C)=O + [H], 357
C-C: C=CCCC(=O)OC(C=C)C[C]=O + [CH3], 357
C-C: [CH2]C(C=C)OC(=O)CCC=C + C[C]=O, 354
C-O: C=CCCC([O])=O + C=C[CH]CC(C)=O, 316
C-C: [CH2]C=C + [CH2]C(=O)OC(C=C)CC(C)=O, 301
C-C: C=C[CH]OC(=O)CCC=C + [CH2]C(C)=O, 286